Conformers (calculated, isolated molecules, atoms numbered as in the SMILES, hydrogens last, ±0.4 kJ/mol):

**CC(C)CCOc1nnnn1C(=O)N[C@@H]1CCS[C@@H](S(N)(=O)=O)S1**

conformer,shape,relative energy (kJ/mol)
1,C1-C2-C4-C5 -72°; C2-C4-C5-O6 64°; C4-C5-O6-C7 75°; C5-O6-C7-N8 9°; N10-N11-C12-O13 -175°; N14 on C15 equatorial; S20 on C19 axial,0.00
2,C1-C2-C4-C5 -171°; C2-C4-C5-O6 175°; C4-C5-O6-C7 82°; C5-O6-C7-N8 2°; N10-N11-C12-O13 -177°; N14 on C15 equatorial; S20 on C19 axial,0.32
3,C1-C2-C4-C5 69°; C2-C4-C5-O6 79°; C4-C5-O6-C7 -169°; C5-O6-C7-N8 -3°; N10-N11-C12-O13 -176°; N14 on C15 equatorial; S20 on C19 axial,3.78
4,C1-C2-C4-C5 -71°; C2-C4-C5-O6 65°; C4-C5-O6-C7 75°; C5-O6-C7-N8 9°; N10-N11-C12-O13 -173°,17.38
5,C1-C2-C4-C5 -61°; C2-C4-C5-O6 180°; C4-C5-O6-C7 82°; C5-O6-C7-N8 2°; N10-N11-C12-O13 179°,26.92

**CC(C)CCOc1nnnn1C(=O)N[C@@H]1CCS[C@H](S(N)(=O)=O)S1**

conformer,shape,relative energy (kJ/mol)
1,C1-C2-C4-C5 -173°; C2-C4-C5-O6 176°; C4-C5-O6-C7 82°; C5-O6-C7-N8 2°; N10-N11-C12-O13 -178°,0.00
2,C1-C2-C4-C5 -61°; C2-C4-C5-O6 -174°; C4-C5-O6-C7 81°; C5-O6-C7-N8 2°; N10-N11-C12-O13 -178°,0.56
3,C1-C2-C4-C5 65°; C2-C4-C5-O6 -179°; C4-C5-O6-C7 82°; C5-O6-C7-N8 3°; N10-N11-C12-O13 -178°,3.32
4,C1-C2-C4-C5 -63°; C2-C4-C5-O6 -173°; C4-C5-O6-C7 -82°; C5-O6-C7-N8 -3°; N10-N11-C12-O13 -180°; N14 on C15 equatorial; S20 on C19 equatorial,7.83
5,C1-C2-C4-C5 -67°; C2-C4-C5-O6 -68°; C4-C5-O6-C7 108°; C5-O6-C7-N8 2°; N10-N11-C12-O13 5°,10.46

**CC(C)CCc1cc([N+](=O)[O-])c(C(F)(F)CCN)c([N+](=O)[O-])n1**

conformer,shape,relative energy (kJ/mol)
1,C1-C2-C4-C5 -174°; C2-C4-C5-C6 179°; C4-C5-C6-C7 -103°; C7-C8-N9-O10 106°; C8-C12-C13-F14 -20°,0.00
2,C1-C2-C4-C5 -59°; C2-C4-C5-C6 -59°; C4-C5-C6-C7 -75°; C7-C8-N9-O10 57°; C8-C12-C13-F14 31°,0.55
3,C1-C2-C4-C5 -175°; C2-C4-C5-C6 173°; C4-C5-C6-C7 103°; C7-C8-N9-O10 121°; C8-C12-C13-F14 -145°,2.03
4,C1-C2-C4-C5 -175°; C2-C4-C5-C6 173°; C4-C5-C6-C7 104°; C7-C8-N9-O10 119°; C8-C12-C13-F14 -144°,2.65
5,C1-C2-C4-C5 -65°; C2-C4-C5-C6 -178°; C4-C5-C6-C7 -160°; C7-C8-N9-O10 57°; C8-C12-C13-F14 32°,6.55

**CC(C)CCc1ccc(S)c(Cc2cncnc2S)c1N**

conformer,shape,relative energy (kJ/mol)
1,C1-C2-C4-C5 -65°; C2-C4-C5-C6 -64°; C4-C5-C6-C7 100°; C8-C9-S10-H35 3°; C9-C11-C12-C13 106°,0.00
2,C1-C2-C4-C5 -67°; C2-C4-C5-C6 178°; C4-C5-C6-C7 99°; C8-C9-S10-H35 1°; C9-C11-C12-C13 106°,0.14
3,C1-C2-C4-C5 -68°; C2-C4-C5-C6 177°; C4-C5-C6-C7 98°; C8-C9-S10-H35 131°; C9-C11-C12-C13 94°,0.76
4,C1-C2-C4-C5 -172°; C2-C4-C5-C6 64°; C4-C5-C6-C7 -101°; C8-C9-S10-H35 111°; C9-C11-C12-C13 -105°,4.95
5,C1-C2-C4-C5 -172°; C2-C4-C5-C6 70°; C4-C5-C6-C7 10°; C8-C9-S10-H35 130°; C9-C11-C12-C13 93°,5.85

**CC(C)CN(C)c1ccc(F)c2[nH]nnc12**

conformer,shape,relative energy (kJ/mol)
1,C1-C2-C4-N5 -179°; C2-C4-N5-C6 65°; C4-N5-C7-C8 154°,0.00
2,C1-C2-C4-N5 -59°; C2-C4-N5-C6 94°; C4-N5-C7-C8 164°,0.29
3,C1-C2-C4-N5 -62°; C2-C4-N5-C6 100°; C4-N5-C7-C8 3°,7.03
4,C1-C2-C4-N5 -59°; C2-C4-N5-C6 97°; C4-N5-C7-C8 -2°,7.04
5,C1-C2-C4-N5 61°; C2-C4-N5-C6 82°; C4-N5-C7-C8 166°,7.10

**CC(C)CN(N)c1ccnc(Cl)n1**

conformer,shape,relative energy (kJ/mol)
1,C1-C2-C4-N5 -177°; C2-C4-N5-N6 71°; C4-N5-N6-H23 -58°; C4-N5-C7-C8 179°,0.00
2,C1-C2-C4-N5 -179°; C2-C4-N5-N6 98°; C4-N5-N6-H23 60°; C4-N5-C7-C8 -179°,0.85
3,C1-C2-C4-N5 -58°; C2-C4-N5-N6 99°; C4-N5-N6-H23 129°; C4-N5-C7-C8 -1°,1.82
4,C1-C2-C4-N5 -175°; C2-C4-N5-N6 72°; C4-N5-N6-H23 123°; C4-N5-C7-C8 177°,4.19